Bond dissociation enthalpies (calculated, gas phase, 298.15 K, some bonds left out, ±0.4 kcal/mol)

CC(=O)C(N)CCN

{"bond": "N-H", "radicals_formed": "CC(=O)C([NH])CCN + [H]", "bond_dissociation_enthalpy_kcal_per_mol": 100.8}
{"bond": "N-H", "radicals_formed": "CC(=O)C(N)CC[NH] + [H]", "bond_dissociation_enthalpy_kcal_per_mol": 99.9}
{"bond": "C-H", "radicals_formed": "CC(=O)C(N)[CH]CN + [H]", "bond_dissociation_enthalpy_kcal_per_mol": 99.9}
{"bond": "C-H", "radicals_formed": "[CH2]C(=O)C(N)CCN + [H]", "bond_dissociation_enthalpy_kcal_per_mol": 95.5}
{"bond": "C-H", "radicals_formed": "CC(=O)C(N)C[CH]N + [H]", "bond_dissociation_enthalpy_kcal_per_mol": 91.9}
{"bond": "C-N", "radicals_formed": "[CH2]CC(N)C(C)=O + [NH2]", "bond_dissociation_enthalpy_kcal_per_mol": 86.1}
{"bond": "C-C", "radicals_formed": "[CH3] + NCCC(N)[C]=O", "bond_dissociation_enthalpy_kcal_per_mol": 83.7}
{"bond": "C-C", "radicals_formed": "[CH2]C(N)C(C)=O + [CH2]N", "bond_dissociation_enthalpy_kcal_per_mol": 82.5}
{"bond": "C-N", "radicals_formed": "CC(=O)[CH]CCN + [NH2]", "bond_dissociation_enthalpy_kcal_per_mol": 78.1}
{"bond": "C-C", "radicals_formed": "C[C]=O + N[CH]CCN", "bond_dissociation_enthalpy_kcal_per_mol": 76.9}
{"bond": "C-H", "radicals_formed": "CC(=O)[C](N)CCN + [H]", "bond_dissociation_enthalpy_kcal_per_mol": 75.2}

CC(=O)C(N)CS

{"bond": "N-H", "radicals_formed": "CC(=O)C([NH])CS + [H]", "bond_dissociation_enthalpy_kcal_per_mol": 101.3}
{"bond": "C-H", "radicals_formed": "[CH2]C(=O)C(N)CS + [H]", "bond_dissociation_enthalpy_kcal_per_mol": 96.0}
{"bond": "C-H", "radicals_formed": "CC(=O)C(N)[CH]S + [H]", "bond_dissociation_enthalpy_kcal_per_mol": 92.8}
{"bond": "S-H", "radicals_formed": "CC(=O)C(N)C[S] + [H]", "bond_dissociation_enthalpy_kcal_per_mol": 88.3}
{"bond": "C-C", "radicals_formed": "[CH3] + NC([C]=O)CS", "bond_dissociation_enthalpy_kcal_per_mol": 84.4}
{"bond": "C-N", "radicals_formed": "CC(=O)[CH]CS + [NH2]", "bond_dissociation_enthalpy_kcal_per_mol": 78.4}
{"bond": "C-H", "radicals_formed": "CC(=O)[C](N)CS + [H]", "bond_dissociation_enthalpy_kcal_per_mol": 76.9}
{"bond": "C-S", "radicals_formed": "[CH2]C(N)C(C)=O + [SH]", "bond_dissociation_enthalpy_kcal_per_mol": 76.0}
{"bond": "C-C", "radicals_formed": "C[C]=O + N[CH]CS", "bond_dissociation_enthalpy_kcal_per_mol": 75.5}

CC(=O)C(N)Cc1ccc(Cl)cc1

{"bond": "C-H", "radicals_formed": "CC(=O)C(N)Cc1c[c]c(Cl)cc1 + [H]", "bond_dissociation_enthalpy_kcal_per_mol": 114.3}
{"bond": "C-H", "radicals_formed": "CC(=O)C(N)Cc1[c]cc(Cl)cc1 + [H]", "bond_dissociation_enthalpy_kcal_per_mol": 112.8}
{"bond": "C-C", "radicals_formed": "[CH2]C(N)C(C)=O + Clc1cc[c]cc1", "bond_dissociation_enthalpy_kcal_per_mol": 104.0}
{"bond": "N-H", "radicals_formed": "CC(=O)C([NH])Cc1ccc(Cl)cc1 + [H]", "bond_dissociation_enthalpy_kcal_per_mol": 100.6}
{"bond": "C-Cl", "radicals_formed": "CC(=O)C(N)Cc1cc[c]cc1 + [Cl]", "bond_dissociation_enthalpy_kcal_per_mol": 97.0}
{"bond": "C-H", "radicals_formed": "[CH2]C(=O)C(N)Cc1ccc(Cl)cc1 + [H]", "bond_dissociation_enthalpy_kcal_per_mol": 95.9}
{"bond": "C-H", "radicals_formed": "CC(=O)C(N)[CH]c1ccc(Cl)cc1 + [H]", "bond_dissociation_enthalpy_kcal_per_mol": 88.8}
{"bond": "C-C", "radicals_formed": "[CH3] + NC([C]=O)Cc1ccc(Cl)cc1", "bond_dissociation_enthalpy_kcal_per_mol": 83.7}
{"bond": "C-N", "radicals_formed": "CC(=O)[CH]Cc1ccc(Cl)cc1 + [NH2]", "bond_dissociation_enthalpy_kcal_per_mol": 78.5}
{"bond": "C-C", "radicals_formed": "C[C]=O + N[CH]Cc1ccc(Cl)cc1", "bond_dissociation_enthalpy_kcal_per_mol": 76.2}
{"bond": "C-H", "radicals_formed": "CC(=O)[C](N)Cc1ccc(Cl)cc1 + [H]", "bond_dissociation_enthalpy_kcal_per_mol": 75.9}

CC(=O)CC(C)N

{"bond": "C-H", "radicals_formed": "[CH2]C(N)CC(C)=O + [H]", "bond_dissociation_enthalpy_kcal_per_mol": 102.3}
{"bond": "N-H", "radicals_formed": "CC(=O)CC(C)[NH] + [H]", "bond_dissociation_enthalpy_kcal_per_mol": 101.6}
{"bond": "C-H", "radicals_formed": "[CH2]C(=O)CC(C)N + [H]", "bond_dissociation_enthalpy_kcal_per_mol": 96.4}
{"bond": "C-H", "radicals_formed": "CC(=O)[CH]C(C)N + [H]", "bond_dissociation_enthalpy_kcal_per_mol": 93.7}
{"bond": "C-H", "radicals_formed": "C[C](N)CC(C)=O + [H]", "bond_dissociation_enthalpy_kcal_per_mol": 91.3}
{"bond": "C-N", "radicals_formed": "C[CH]CC(C)=O + [NH2]", "bond_dissociation_enthalpy_kcal_per_mol": 87.6}
{"bond": "C-C", "radicals_formed": "C[C]=O + [CH2]C(C)N", "bond_dissociation_enthalpy_kcal_per_mol": 85.7}
{"bond": "C-C", "radicals_formed": "[CH3] + CC(N)C[C]=O", "bond_dissociation_enthalpy_kcal_per_mol": 84.9}
{"bond": "C-C", "radicals_formed": "CC(=O)C[CH]N + [CH3]", "bond_dissociation_enthalpy_kcal_per_mol": 83.3}
{"bond": "C-C", "radicals_formed": "[CH2]C(C)=O + C[CH]N", "bond_dissociation_enthalpy_kcal_per_mol": 78.8}